**Reaction enthalpies from bond strengths, computed (gas phase, 298.15 K, bond dissociation enthalpies in kJ/mol, from a machine-learned potential, ±2 kJ/mol)**

CC(=O)CC(=O)Cl + hydrogen fluoride (F) → CC(=O)CF + O=CCl; broken C-C in CC(=O)CC(=O)Cl 327.4, F-H in hydrogen fluoride (F) 570.3; formed C-F in CC(=O)CF 438.0, C-H in O=CCl 381.5; ΔH 897.7 - 819.5 = 78.2 kJ/mol

CC(=O)CC(=O)N(C)C + hydrogen chloride (Cl) → CC(=O)CCl + N,N-dimethylformamide (CN(C)C=O); broken C-C in CC(=O)CC(=O)N(C)C 333.3, Cl-H in hydrogen chloride (Cl) 431.1; formed C-Cl in CC(=O)CCl 318.9, C-H in N,N-dimethylformamide (CN(C)C=O) 394.6; ΔH 764.4 - 713.5 = 50.9 kJ/mol

CC(=O)CC(=O)[N+](=O)[O-] + hydrogen peroxide (OO) → methanol (CO) + O=C(O)CC(=O)[N+](=O)[O-]; broken C-C in CC(=O)CC(=O)[N+](=O)[O-] 365.7, O-O in hydrogen peroxide (OO) 209.5; formed C-O in methanol (CO) 384.1, C-O in O=C(O)CC(=O)[N+](=O)[O-] 461.0; ΔH 575.2 - 845.1 = -269.9 kJ/mol

CC(C)C(=O)CC=O + hydrogen bromide (Br) → CC(C)C(=O)Br + acetaldehyde (CC=O); broken C-C in CC(C)C(=O)CC=O 314.9, Br-H in hydrogen bromide (Br) 364.7; formed C-Br in CC(C)C(=O)Br 292.8, C-H in acetaldehyde (CC=O) 398.6; ΔH 679.6 - 691.4 = -11.8 kJ/mol

CCC(=O)CC(N)=O + chlorine (ClCl) → NC(=O)CCl + CCC(=O)Cl; broken C-C in CCC(=O)CC(N)=O 341.4, Cl-Cl in chlorine (ClCl) 242.0; formed C-Cl in NC(=O)CCl 335.7, C-Cl in CCC(=O)Cl 354.6; ΔH 583.4 - 690.3 = -106.9 kJ/mol

CN(C)C(=O)CC(N)=O + hydrogen fluoride (F) → NC(=O)CC(=O)F + dimethylamine (CNC); broken C-N in CN(C)C(=O)CC(N)=O 389.1, F-H in hydrogen fluoride (F) 570.3; formed C-F in NC(=O)CC(=O)F 507.6, N-H in dimethylamine (CNC) 392.6; ΔH 959.4 - 900.2 = 59.2 kJ/mol

CP(C)C(=O)CC(=O)O + hydrogen chloride (Cl) → O=C(O)CC(=O)Cl + CPC; broken C-P in CP(C)C(=O)CC(=O)O 273.9, Cl-H in hydrogen chloride (Cl) 431.1; formed C-Cl in O=C(O)CC(=O)Cl 348.0, P-H in CPC 335.3; ΔH 705.0 - 683.3 = 21.7 kJ/mol